Calculated geometry and vibrations (gas phase, Å, at the energy minimum)

**C#CCNC(=O)NCC, C6H10N2O**

19
C6H10N2O
C 1.8404 2.8665 -2.4232
C 1.7390 2.4558 -1.2949
C 1.5671 1.9747 0.0801
N 0.2735 1.3577 0.3122
C 0.1546 0.0028 0.0434
O 1.1154 -0.7256 -0.1168
N -1.1424 -0.4404 -0.0121
C -1.3911 -1.8730 -0.0167
C -1.2016 -2.5208 1.3451
H 1.9407 3.2160 -3.4202
H 1.6937 2.8046 0.7732
H 2.3208 1.2239 0.3039
H -0.5153 1.9186 0.0352
H -1.8264 0.1306 0.4539
H -0.7064 -2.3108 -0.7381
H -2.4056 -2.0255 -0.3825
H -1.8849 -2.0939 2.0792
H -1.3907 -3.5923 1.2891
H -0.1807 -2.3690 1.6891

Harmonic vibrations (cm^-1): 30, 54, 86, 103, 197, 222, 263, 305, 334, 364, 462, 480, 537, 600, 642, 668, 705, 776, 798, 911, 932, 942, 1053, 1081, 1118, 1172, 1196, 1252, 1300, 1338, 1382, 1396, 1418, 1472, 1486, 1499, 1512, 1516, 1563, 1769, 2175, 3040, 3070, 3075, 3110, 3129, 3134, 3141, 3465, 3607, 3623
Zero-point energy: 4.309 eV
Entropy at 298.15 K (vibrations below 60 cm^-1 counted as 60): 418.7 J/(mol K)
Rotational constants (GHz): 4.614, 0.725, 0.714

**C#C[C@@H](C)c1cccnc1, C9H9N**

19
C9H9N
C -1.3947 -2.9181 -0.3673
C -0.5754 -2.0541 -0.5551
C 0.3952 -0.9893 -0.8171
C 0.1702 -0.3946 -2.2151
C 0.3497 0.0986 0.2343
C -0.8206 0.4678 0.8868
C -0.7805 1.5236 1.7870
C 0.4288 2.1715 2.0054
N 1.5660 1.8297 1.3946
C 1.5077 0.8141 0.5326
H -2.1044 -3.6892 -0.1974
H 1.3924 -1.4353 -0.7914
H 0.2296 -1.1717 -2.9747
H 0.9231 0.3643 -2.4210
H -0.8133 0.0696 -2.2673
H -1.7401 -0.0699 0.6982
H -1.6683 1.8386 2.3159
H 0.4924 2.9969 2.7020
H 2.4421 0.5474 0.0498

Harmonic vibrations (cm^-1): 27, 108, 149, 188, 246, 297, 320, 406, 418, 503, 566, 619, 648, 651, 660, 727, 783, 820, 890, 945, 972, 1006, 1014, 1043, 1060, 1090, 1116, 1138, 1203, 1242, 1272, 1312, 1335, 1378, 1410, 1459, 1499, 1504, 1515, 1623, 1640, 2173, 3043, 3045, 3130, 3134, 3147, 3177, 3187, 3207, 3461
Zero-point energy: 4.185 eV
Entropy at 298.15 K (vibrations below 60 cm^-1 counted as 60): 391.5 J/(mol K)
Rotational constants (GHz): 2.754, 0.920, 0.778

**NC(=O)[C@@]1(Cl)CC[C@@H](NO)SC1, C6H11ClN2O2S**

23
C6H11ClN2O2S
N 1.3033 2.9014 0.1326
C 1.4280 1.6058 -0.2635
O 2.4040 0.9297 -0.0189
C 0.2119 1.0295 -1.0074
Cl 0.0273 2.0158 -2.5223
C 0.4360 -0.4155 -1.4293
C 0.4757 -1.4097 -0.2702
C -0.7730 -1.3954 0.5936
N -0.6097 -2.4005 1.6176
O -1.7521 -2.3784 2.4825
S -1.0426 0.2640 1.3282
C -1.0832 1.1843 -0.2217
H 0.6676 3.5023 -0.3604
H 2.1365 3.3242 0.5025
H -0.3751 -0.6784 -2.1116
H 1.3698 -0.4766 -1.9846
H 0.5870 -2.4144 -0.6822
H 1.3443 -1.2027 0.3540
H -1.6621 -1.6482 0.0129
H 0.1592 -2.1178 2.2192
H -2.0719 -3.2812 2.4278
H -1.9128 0.8386 -0.8401
H -1.2682 2.2231 0.0414

Harmonic vibrations (cm^-1): 56, 69, 109, 128, 166, 205, 230, 236, 280, 296, 319, 345, 353, 417, 435, 478, 486, 512, 538, 541, 659, 697, 737, 773, 840, 884, 897, 901, 970, 1012, 1036, 1068, 1111, 1113, 1158, 1196, 1214, 1260, 1267, 1287, 1296, 1322, 1380, 1382, 1388, 1401, 1464, 1485, 1493, 1501, 1632, 1775, 3047, 3051, 3054, 3058, 3111, 3121, 3128, 3466, 3588, 3714, 3835
Zero-point energy: 4.957 eV
Entropy at 298.15 K (vibrations below 60 cm^-1 counted as 60): 463.8 J/(mol K)
Rotational constants (GHz): 1.322, 0.442, 0.433

**C[C@@H](Oc1nnc(Cl)o1)SC=O, C5H5ClN2O3S**

17
C5H5ClN2O3S
C 0.0002 2.1930 -0.4216
C -0.3942 0.7664 -0.7215
O -0.6690 0.0490 0.5051
C 0.3996 -0.4848 1.0541
N 1.6446 -0.3581 0.7464
N 2.3356 -1.1595 1.6795
C 1.4291 -1.6598 2.4330
Cl 1.6210 -2.6961 3.7430
O 0.1592 -1.2865 2.1121
S -1.9004 0.7139 -1.6993
C -1.7849 -0.9631 -2.2530
O -0.8990 -1.7232 -1.9702
H 0.9046 2.1905 0.1824
H -0.7947 2.7055 0.1167
H 0.2010 2.7227 -1.3504
H 0.3799 0.2225 -1.2582
H -2.6326 -1.2323 -2.8980

Harmonic vibrations (cm^-1): 26, 53, 74, 114, 149, 196, 214, 233, 236, 311, 333, 362, 435, 502, 536, 565, 663, 724, 738, 762, 796, 907, 938, 975, 1005, 1038, 1084, 1110, 1140, 1213, 1294, 1370, 1374, 1419, 1430, 1494, 1504, 1559, 1658, 1736, 2997, 3055, 3113, 3144, 3147
Zero-point energy: 2.958 eV
Entropy at 298.15 K (vibrations below 60 cm^-1 counted as 60): 456.2 J/(mol K)
Rotational constants (GHz): 1.688, 0.343, 0.314

**CC(C)(C)[C@@H]1CCN(C(N)=O)C(=O)C1, C10H18N2O2**

32
C10H18N2O2
C -1.7774 -1.0814 -1.8191
C -1.9005 -0.0851 -0.6664
C -2.8628 -0.6480 0.3810
C -2.4962 1.2178 -1.2022
C -0.5330 0.2173 -0.0109
C 0.5544 0.6644 -0.9751
C 1.7475 1.1831 -0.2065
N 2.2402 0.2192 0.7937
C 3.5566 0.5303 1.2602
N 4.1043 -0.3270 2.1378
O 4.1130 1.5231 0.8354
C 1.4512 -0.7859 1.3072
O 1.8339 -1.5677 2.1675
C 0.0458 -0.9567 0.7654
H -2.7670 -1.2983 -2.2231
H -1.3418 -2.0279 -1.4977
H -1.1698 -0.6833 -2.6316
H -2.5651 -1.6406 0.7169
H -2.9169 0.0061 1.2532
H -3.8654 -0.7293 -0.0398
H -3.4824 1.0314 -1.6283
H -2.6091 1.9515 -0.4022
H -1.8794 1.6586 -1.9844
H -0.7068 1.0373 0.6976
H 0.8578 -0.1743 -1.6068
H 0.2165 1.4639 -1.6334
H 1.4942 2.1148 0.3028
H 2.5781 1.4020 -0.8697
H 3.5452 -1.0781 2.5125
H 4.9983 -0.0650 2.5061
H 0.0915 -1.8448 0.1292
H -0.5550 -1.2275 1.6306

Harmonic vibrations (cm^-1): 42, 47, 72, 92, 148, 188, 228, 243, 248, 266, 285, 296, 324, 352, 373, 382, 414, 439, 446, 469, 500, 531, 606, 617, 645, 702, 722, 772, 790, 849, 920, 940, 948, 951, 959, 974, 1016, 1029, 1052, 1066, 1120, 1136, 1153, 1201, 1212, 1223, 1249, 1282, 1290, 1292, 1327, 1342, 1354, 1369, 1388, 1404, 1405, 1410, 1433, 1447, 1470, 1489, 1491, 1493, 1501, 1515, 1518, 1526, 1530, 1585, 1716, 1782, 2990, 3027, 3029, 3033, 3038, 3047, 3051, 3100, 3100, 3103, 3106, 3111, 3113, 3116, 3124, 3138, 3520, 3723
Zero-point energy: 7.629 eV
Entropy at 298.15 K (vibrations below 60 cm^-1 counted as 60): 495.3 J/(mol K)
Rotational constants (GHz): 1.515, 0.378, 0.329